**Proton affinities of SCC=CCCl (calculated, gas phase, 298.15 K, machine-learned potential, ±0.018 eV)**

| ion formed | atom | proton affinity (eV) |
| --- | --- | --- |
| [SH2+]CC=CCCl | S | 8.178 |